Electron affinities of radicals (computed, gas phase, 298.15 K, ±0.02 eV):

radical	anion	electron affinity (eV)
CC#C[CH]C(=O)CN	CC#C[CH-]C(=O)CN	2.024
CC#CCC(=O)[CH]N	CC#CCC(=O)[CH-]N	1.179
CC#CCC(=O)C[NH]	CC#CCC(=O)C[NH-]	1.343
CC#C[CH]C(=O)CN(C)C	CC#C[CH-]C(=O)CN(C)C	1.951
CC#CCC(=O)[CH]N(C)C	CC#CCC(=O)[CH-]N(C)C	1.201
[CH2]C(=O)CBr	[CH2-]C(=O)CBr	2.267
CC(=O)[CH]Br	CC(=O)[CH-]Br	2.022